Relaxed molecules: computed positions (Å); atoms in no particular order

Positions:
O1 -2.26 0.41 2.09
H2 -0.15 2.13 -2.62
N3 -1.86 0.60 0.96
O4 -0.05 0.48 -0.59
H5 0.14 0.32 1.46
H6 -1.07 -1.84 1.51
H7 -1.35 -1.75 -0.24
O8 0.36 2.46 0.40
H9 1.49 1.56 -2.36
O10 1.54 -1.81 1.39
H11 2.40 -2.20 1.25
C12 0.34 1.79 -0.59
H13 0.53 -3.26 0.28
C14 0.72 2.22 -1.97
H15 1.09 -1.85 -0.64
C16 0.68 -2.18 0.32
H17 1.07 3.24 -1.94
C18 -0.50 0.00 0.64
O19 -2.46 1.18 0.07
C20 -0.65 -1.50 0.57

Bonds of each atom but hydrogen, with their lengths:
O1: N3 1.21
N3: O1 1.21, C18 1.52, O19 1.22
O4: C12 1.37, C18 1.39
O8: C12 1.20
O10: H11 0.95, C16 1.42
C12: O4 1.37, O8 1.20, C14 1.49
C14: H2 1.09, H9 1.09, C12 1.49, H17 1.08
C16: O10 1.42, H13 1.09, H15 1.09, C20 1.51
C18: N3 1.52, O4 1.39, H5 1.09, C20 1.51
O19: N3 1.22
C20: H6 1.08, H7 1.10, C16 1.51, C18 1.51

Double bonds: N3=O19, O8=C12

C18 [C@H]: H5, C20, N3 anticlockwise seen from O4

SMILES: CC(=O)O[C@H](CCO)[N+](=O)[O-]

Atoms in the order of the SMILES: C14, C12, O8, O4, C18, C20, C16, O10, N3, O19, O1

---

Positions:
H1 -0.66 -0.85 2.89
C2 0.78 -0.62 -0.52
C3 1.05 2.87 -0.22
H4 -3.10 -1.57 -0.29
O5 -1.25 -1.54 -1.22
C6 -0.48 -1.34 -0.12
H7 -2.38 -3.16 -0.56
H8 1.91 1.99 -2.13
H9 -0.77 1.95 0.79
H10 -0.27 0.99 -1.46
H11 1.70 3.51 0.38
C12 0.26 1.76 0.50
C13 0.52 0.86 -0.73
C14 -2.51 -2.16 -0.98
H15 0.04 -2.45 2.72
H16 1.56 -0.76 0.22
H17 -2.99 -2.21 -1.95
N18 -0.89 -1.72 1.02
H19 1.13 -1.07 -1.46
H20 0.81 1.39 1.37
H21 2.63 1.41 -0.61
H22 0.40 3.50 -0.82
C23 -0.10 -1.50 2.21
C24 1.71 1.78 -1.08
H25 0.88 -1.04 2.05

Bonds of each atom but hydrogen, with their lengths:
C2: C6 1.51, C13 1.52, H16 1.08, H19 1.10
C3: H11 1.09, C12 1.54, H22 1.09, C24 1.54
O5: C6 1.36, C14 1.42
C6: C2 1.51, O5 1.36, N18 1.27
C12: C3 1.54, H9 1.09, C13 1.55, H20 1.09
C13: C2 1.52, H10 1.08, C12 1.55, C24 1.54
C14: H4 1.08, O5 1.42, H7 1.09, H17 1.08
N18: C6 1.27, C23 1.45
C23: H1 1.09, H15 1.09, N18 1.45, H25 1.09
C24: C3 1.54, H8 1.09, C13 1.54, H21 1.10

Double bond: C6=N18

N18=C6 E: C23 and O5 on opposite sides

SMILES: C/N=C(\CC1CCC1)OC

Atoms in the order of the SMILES: C23, N18, C6, C2, C13, C24, C3, C12, O5, C14

---

Positions:
C1 1.08 -0.88 1.94
C2 2.23 -0.62 1.01
H3 -4.41 3.35 -0.43
C4 2.67 0.61 0.73
C5 -0.82 0.47 0.36
C6 -3.72 2.61 -0.80
C7 -0.51 0.84 1.61
H8 3.52 0.76 0.07
N9 -3.86 2.27 -2.08
H10 -0.27 -0.32 -0.13
C11 -2.76 2.07 0.06
H12 1.46 -1.38 2.83
C13 2.87 -1.84 0.44
C14 -2.02 0.75 -1.77
H15 0.36 -1.55 1.46
H16 -0.99 1.65 2.13
O17 0.43 0.28 2.41
O18 0.96 -2.16 -1.01
C19 2.04 -2.52 -0.62
C20 -1.87 1.11 -0.43
H21 3.07 -2.59 1.21
H22 2.07 -3.99 -1.77
H23 3.84 -1.60 -0.01
O24 2.66 -3.61 -1.11
H25 -3.12 1.07 -3.58
C26 -3.01 1.35 -2.54
H27 2.20 1.48 1.15
H28 -2.74 2.39 1.09
H29 -1.36 0.01 -2.21

Bonds of each atom but hydrogen, with their lengths:
C1: C2 1.50, H12 1.09, H15 1.09, O17 1.41
C2: C1 1.50, C4 1.34, C13 1.49
C4: C2 1.34, H8 1.09, H27 1.07
C5: C7 1.34, H10 1.08, C20 1.46
C6: H3 1.08, N9 1.33, C11 1.40
C7: C5 1.34, H16 1.08, O17 1.36
N9: C6 1.33, C26 1.33
C11: C6 1.40, C20 1.40, H28 1.08
C13: C2 1.49, C19 1.51, H21 1.09, H23 1.10
C14: C20 1.40, C26 1.39, H29 1.08
O17: C1 1.41, C7 1.36
O18: C19 1.20
C19: C13 1.51, O18 1.20, O24 1.35
C20: C5 1.46, C11 1.40, C14 1.40
O24: C19 1.35, H22 0.96
C26: N9 1.33, C14 1.39, H25 1.08

Double bonds: C2=C4, C5=C7, O18=C19
Aromatic bonds: C6:N9, C6:C11, N9:C26, C11:C20, C14:C20, C14:C26

C7=C5 E: O17 and C20 on opposite sides

SMILES: C=C(CO/C=C/c1ccncc1)CC(=O)O

Atoms in the order of the SMILES: C4, C2, C1, O17, C7, C5, C20, C11, C6, N9, C26, C14, C13, C19, O18, O24